Computed bond strengths (isolated molecules, 298.15 K, from a machine-learned potential, ±0.5 kcal/mol)

C#CCC1CCCO1

bond  radicals formed        bond dissociation enthalpy (kcal/mol)
C-C   [C]#C + [CH2]C1CCCO1   126.7
C-C   C#C[CH2] + [CH]1CCCO1  75.0
C-H   [C]#CCC1CCCO1 + [H]    133.1
C-H   C#C[CH]C1CCCO1 + [H]   90.3
C-H   C#CC[C]1CCCO1 + [H]    93.6
C-H   C#CCC1[CH]CCO1 + [H]   98.3
C-H   C#CCC1C[CH]CO1 + [H]   97.9
C-H   C#CCC1CC[CH]O1 + [H]   93.6

C1CC(C2CCCO2)C1

bond  radicals formed           bond dissociation enthalpy (kcal/mol)
C-C   [CH]1CCC1 + [CH]1CCCO1    86.8
C-H   [CH]1CC(C2CCCO2)C1 + [H]  100.1
C-H   [CH]1CCC1C1CCCO1 + [H]    100.7
C-H   C1C[C](C2CCCO2)C1 + [H]   99.4
C-H   C1CO[C](C2CCC2)C1 + [H]   92.6
C-H   [CH]1CCOC1C1CCC1 + [H]    98.3
C-H   [CH]1COC(C2CCC2)C1 + [H]  98.1
C-H   [CH]1CCC(C2CCC2)O1 + [H]  93.3

C1COC(C2CC2)C1

bond  radicals formed          bond dissociation enthalpy (kcal/mol)
C-C   [CH]1CCCO1 + [CH]1CC1    94.6
C-H   [CH]1COC(C2CC2)C1 + [H]  97.9
C-H   [CH]1CCC(C2CC2)O1 + [H]  93.5
C-H   C1CO[C](C2CC2)C1 + [H]   91.6
C-H   C1COC([C]2CC2)C1 + [H]   107.0
C-H   [CH]1CC1C1CCCO1 + [H]    108.9
C-H   [CH]1CCOC1C1CC1 + [H]    98.9

C=C(C)C1CCCO1

bond  radicals formed          bond dissociation enthalpy (kcal/mol)
C-C   C=[C]C1CCCO1 + [CH3]     100.0
C-C   C=[C]C + [CH]1CCCO1      93.7
C-H   [CH]=C(C)C1CCCO1 + [H]   112.2
C-H   [CH2]C(=C)C1CCCO1 + [H]  88.7
C-H   C=C(C)[C]1CCCO1 + [H]    79.0
C-H   C=C(C)C1[CH]CCO1 + [H]   97.9
C-H   C=C(C)C1C[CH]CO1 + [H]   98.1
C-H   C=C(C)C1CC[CH]O1 + [H]   93.4

CC#CC1CCCO1

bond  radicals formed        bond dissociation enthalpy (kcal/mol)
C-C   [CH3] + [C]#CC1CCCO1   125.0
C-C   [C]#CC + [CH]1CCCO1    117.4
C-H   [CH2]C#CC1CCCO1 + [H]  91.0
C-H   CC#C[C]1CCCO1 + [H]    82.7
C-H   CC#CC1[CH]CCO1 + [H]   99.0
C-H   CC#CC1C[CH]CO1 + [H]   98.1
C-H   CC#CC1CC[CH]O1 + [H]   94.0

CC(=O)NC1CCCO1

bond  radicals formed           bond dissociation enthalpy (kcal/mol)
C-C   [CH3] + O=[C]NC1CCCO1     88.0
C-N   C[C]=O + [NH]C1CCCO1      95.7
C-N   CC([NH])=O + [CH]1CCCO1   94.7
C-H   [CH2]C(=O)NC1CCCO1 + [H]  98.4
N-H   CC(=O)[N]C1CCCO1 + [H]    107.2
C-H   CC(=O)N[C]1CCCO1 + [H]    93.1
C-H   CC(=O)NC1[CH]CCO1 + [H]   99.3
C-H   CC(=O)NC1C[CH]CO1 + [H]   98.9
C-H   CC(=O)NC1CC[CH]O1 + [H]   94.7

CC(C)C1CCCO1

bond  radicals formed         bond dissociation enthalpy (kcal/mol)
C-C   [CH3] + C[CH]C1CCCO1    89.4
C-C   C[CH]C + [CH]1CCCO1     84.1
C-H   [CH2]C(C)C1CCCO1 + [H]  101.8
C-H   C[C](C)C1CCCO1 + [H]    97.7
C-H   CC(C)[C]1CCCO1 + [H]    93.0
C-H   CC(C)C1[CH]CCO1 + [H]   98.2
C-H   CC(C)C1C[CH]CO1 + [H]   97.7
C-H   CC(C)C1CC[CH]O1 + [H]   93.2

CN(C)C1CCCO1

bond  radicals formed         bond dissociation enthalpy (kcal/mol)
C-N   [CH3] + C[N]C1CCCO1     80.0
C-N   C[N]C + [CH]1CCCO1      79.4
C-H   [CH2]N(C)C1CCCO1 + [H]  93.7
C-H   CN(C)[C]1CCCO1 + [H]    92.4
C-H   CN(C)C1[CH]CCO1 + [H]   98.2
C-H   CN(C)C1C[CH]CO1 + [H]   98.1
C-H   CN(C)C1CC[CH]O1 + [H]   94.0